# Conformers (computed, gas phase, atoms numbered as in the SMILES, hydrogens last, from a machine-learned potential, ±0.4 kJ/mol)

## N#CC[C@H](C[C@@H]1CO1)C(=O)O

conformer: shape | ΔE (kJ/mol)
1: C2-C3-C4-C5 -61°; C3-C4-C5-C6 -66°; C4-C5-C6-C7 143°; C3-C4-C9-O10 4°; C4-C9-O11-H20 180° | 0.00
2: C2-C3-C4-C5 -60°; C3-C4-C5-C6 -62°; C4-C5-C6-C7 140°; C3-C4-C9-O10 138°; C4-C9-O11-H20 -178° | 1.66
3: C2-C3-C4-C5 -61°; C3-C4-C5-C6 178°; C4-C5-C6-C7 145°; C3-C4-C9-O10 42°; C4-C9-O11-H20 -174° | 2.44
4: C2-C3-C4-C5 -174°; C3-C4-C5-C6 178°; C4-C5-C6-C7 147°; C3-C4-C9-O10 41°; C4-C9-O11-H20 -175° | 6.45
5: C2-C3-C4-C5 -171°; C3-C4-C5-C6 -60°; C4-C5-C6-C7 147°; C3-C4-C9-O10 -166°; C4-C9-O11-H20 -179° | 7.04

## N#CC[C@H](CCC(=O)O)C(=O)O

1: C2-C3-C4-C5 48°; C3-C4-C5-C6 53°; C4-C5-C6-C7 58°; C5-C6-C7-O8 -81°; C6-C7-O9-H20 -178° | 0.00
2: C2-C3-C4-C5 76°; C3-C4-C5-C6 -59°; C4-C5-C6-C7 86°; C5-C6-C7-O8 3°; C6-C7-O9-H20 179° | 0.44
3: C2-C3-C4-C5 179°; C3-C4-C5-C6 169°; C4-C5-C6-C7 -71°; C5-C6-C7-O8 -4°; C6-C7-O9-H20 180° | 0.55
4: C2-C3-C4-C5 -65°; C3-C4-C5-C6 173°; C4-C5-C6-C7 179°; C5-C6-C7-O8 -5°; C6-C7-O9-H20 179° | 2.14
5: C2-C3-C4-C5 -175°; C3-C4-C5-C6 179°; C4-C5-C6-C7 -176°; C5-C6-C7-O8 1°; C6-C7-O9-H20 180° | 2.16

## N#CC[C@H](CCCl)C(=O)O

1: C2-C3-C4-C5 -60°; C3-C4-C5-C6 177°; C4-C5-C6-Cl7 -60°; C3-C4-C8-O9 106°; C4-C8-O10-H18 179° | 0.00
2: C2-C3-C4-C5 -178°; C3-C4-C5-C6 176°; C4-C5-C6-Cl7 -65°; C3-C4-C8-O9 48°; C4-C8-O10-H18 -180° | 3.21
3: C2-C3-C4-C5 -54°; C3-C4-C5-C6 -59°; C4-C5-C6-Cl7 -176°; C3-C4-C8-O9 13°; C4-C8-O10-H18 -179° | 3.90
4: C2-C3-C4-C5 -175°; C3-C4-C5-C6 178°; C4-C5-C6-Cl7 -177°; C3-C4-C8-O9 41°; C4-C8-O10-H18 -179° | 5.67
5: C2-C3-C4-C5 180°; C3-C4-C5-C6 169°; C4-C5-C6-Cl7 -68°; C3-C4-C8-O9 -148°; C4-C8-O10-H18 179° | 6.42

## N#CC[C@H](CCl)C(=O)O

1: C2-C3-C4-C5 -60°; C3-C4-C5-Cl6 -64°; C3-C4-C7-O8 -3°; C4-C7-O9-H15 -179° | 0.00
2: C2-C3-C4-C5 62°; C3-C4-C5-Cl6 63°; C3-C4-C7-O8 133°; C4-C7-O9-H15 180° | 4.08
3: C2-C3-C4-C5 56°; C3-C4-C5-Cl6 62°; C3-C4-C7-O8 -17°; C4-C7-O9-H15 178° | 5.34
4: C2-C3-C4-C5 -175°; C3-C4-C5-Cl6 65°; C3-C4-C7-O8 29°; C4-C7-O9-H15 -178° | 6.97
5: C2-C3-C4-C5 -62°; C3-C4-C5-Cl6 178°; C3-C4-C7-O8 67°; C4-C7-O9-H15 179° | 7.41

## N#CC[C@H](COc1ccccc1)C(=O)O

1: C2-C3-C4-C5 -63°; C3-C4-C5-O6 -64°; C4-C5-O6-C7 -177°; C5-O6-C7-C8 -3°; C3-C4-C13-O14 -4° | 0.00
2: C2-C3-C4-C5 64°; C3-C4-C5-O6 59°; C4-C5-O6-C7 180°; C5-O6-C7-C8 179°; C3-C4-C13-O14 134° | 4.23
3: C2-C3-C4-C5 57°; C3-C4-C5-O6 58°; C4-C5-O6-C7 180°; C5-O6-C7-C8 0°; C3-C4-C13-O14 -18° | 5.58
4: C2-C3-C4-C5 -166°; C3-C4-C5-O6 -61°; C4-C5-O6-C7 180°; C5-O6-C7-C8 -180°; C3-C4-C13-O14 6° | 6.30
5: C2-C3-C4-C5 -173°; C3-C4-C5-O6 63°; C4-C5-O6-C7 -178°; C5-O6-C7-C8 179°; C3-C4-C13-O14 27° | 6.78

## N#CC[C@H](C[SiH3])C(=O)O

1: C2-C3-C4-C5 -61°; C3-C4-C5-Si6 178°; C3-C4-C7-O8 27°; C4-C7-O9-H18 -176° | 0.00
2: C2-C3-C4-C5 -59°; C3-C4-C5-Si6 -66°; C3-C4-C7-O8 8°; C4-C7-O9-H18 -179° | 0.47
3: C2-C3-C4-C5 -174°; C3-C4-C5-Si6 -180°; C3-C4-C7-O8 37°; C4-C7-O9-H18 -177° | 2.79
4: C2-C3-C4-C5 -174°; C3-C4-C5-Si6 69°; C3-C4-C7-O8 27°; C4-C7-O9-H18 -178° | 3.68
5: C2-C3-C4-C5 60°; C3-C4-C5-Si6 163°; C3-C4-C7-O8 121°; C4-C7-O9-H18 179° | 5.75